**Calculated bonds broken and formed (isolated molecules, 298.15 K, bond dissociation enthalpies in kcal/mol, ±0.5 kcal/mol)**

CC(=O)ONCC(N)=O + [H][H] -> NC(=O)CNO + CC=O; broken O-C in CC(=O)ONCC(N)=O 69.6, H-H in [H][H] 104.1; formed O-H in NC(=O)CNO 75.3, C-H in CC=O 89.1; ΔH 173.7 - 164.4 = 9.3 kcal/mol

CC(=O)ONCC=O + CCl -> C + CC(=O)ONC(Cl)C=O; broken H-C in CC(=O)ONCC=O 83.8, C-Cl in CCl 83.6; formed H-C in C 104.7, C-Cl in CC(=O)ONC(Cl)C=O 67.5; ΔH 167.4 - 172.2 = -4.8 kcal/mol

CC(=O)ONCCCl + C -> COC(C)=O + NCCCl; broken O-N in CC(=O)ONCCCl 56.4, C-H in C 104.7; formed O-C in COC(C)=O 87.2, N-H in NCCCl 100.7; ΔH 161.1 - 187.9 = -26.8 kcal/mol

CC(=O)ONCCl + Cl -> ClCCl + CC(=O)ON; broken C-N in CC(=O)ONCCl 75.7, Cl-H in Cl 103.0; formed C-Cl in ClCCl 78.8, N-H in CC(=O)ON 89.6; ΔH 178.7 - 168.4 = 10.3 kcal/mol